Electron affinities of radicals (calculated, gas phase, 298.15 K, from a machine-learned potential, ±2 kJ/mol):

radical: anion; electron affinity (kJ/mol)
- [CH2]C(=O)CCCCCO: [CH2-]C(=O)CCCCCO; 227
- CC(=O)[CH]CCCCO: CC(=O)[CH-]CCCCO; 220
- CC(=O)CCCCC[O]: CC(=O)CCCCC[O-]; 193
- [NH]Cc1ccco1: [NH-]Cc1ccco1; 99
- N#C[C]1CCCC1=O: N#C[C-]1CCCC1=O; 257
- N#CC1CC[CH]C1=O: N#CC1CC[CH-]C1=O; 223
- O=C=C[S]: O=C=C[S-]; 180
- CCC1CN([NH])CCO1: CCC1CN([NH-])CCO1; 30